Computed conformers (gas phase, atoms numbered as in the SMILES, hydrogens last, from a machine-learned potential, ±0.1 kcal/mol):

O=C(NOC(F)(F)F)NC1CCC1

conformer	shape	ΔE (kcal/mol)
1	O1-C2-N3-O4 -157°; C2-N3-O4-C5 -126°; N3-O4-C5-F6 -60°; O1-C2-N9-C10 -3°; C2-N9-C10-C11 131°	0.00
2	O1-C2-N3-O4 -158°; C2-N3-O4-C5 -127°; N3-O4-C5-F6 -180°; O1-C2-N9-C10 -3°; C2-N9-C10-C11 -55°	0.70
3	O1-C2-N3-O4 -156°; C2-N3-O4-C5 -129°; N3-O4-C5-F6 62°; O1-C2-N9-C10 1°; C2-N9-C10-C11 -55°	0.70
4	O1-C2-N3-O4 -157°; C2-N3-O4-C5 -127°; N3-O4-C5-F6 -179°; O1-C2-N9-C10 2°; C2-N9-C10-C11 -172°	1.76

O=C(O)[C@@H]1[C@H]2[C@H](c3ccc([N+](=O)[O-])cc3)[C@@H]12

conformer	shape	ΔE (kcal/mol)
1	O1-C2-O3-H17 0°; O1-C2-C4-C5 33°; C5-C6-C7-C8 146°; C9-C10-N11-O12 180°	0.00
2	O1-C2-O3-H17 0°; O1-C2-C4-C5 33°; C5-C6-C7-C8 -125°; C9-C10-N11-O12 -1°	2.45
3	O1-C2-O3-H17 0°; O1-C2-C4-C5 -146°; C5-C6-C7-C8 -115°; C9-C10-N11-O12 -1°	3.05

CC(=O)N/C(O)=C/C(=O)CS

conformer	shape	ΔE (kcal/mol)
1	C1-C2-N4-C5 178°; C2-N4-C5-O6 179°; N4-C5-O6-H16 -180°; C5-C7-C8-O9 -1°; C7-C8-C10-S11 -101°; hydrogen bond O6-H···O9 1.55 Å	0.00
2	C1-C2-N4-C5 -178°; C2-N4-C5-O6 -179°; N4-C5-O6-H16 -180°; C5-C7-C8-O9 0°; C7-C8-C10-S11 -80°; hydrogen bond O6-H···O9 1.56 Å	0.57
3	C1-C2-N4-C5 178°; C2-N4-C5-O6 -180°; N4-C5-O6-H16 -179°; C5-C7-C8-O9 -1°; C7-C8-C10-S11 -81°; hydrogen bond O6-H···O9 1.56 Å	0.68
4	C1-C2-N4-C5 0°; C2-N4-C5-O6 1°; N4-C5-O6-H16 180°; C5-C7-C8-O9 -1°; C7-C8-C10-S11 -96°; hydrogen bond O6-H···O9 1.49 Å	1.59
5	C1-C2-N4-C5 180°; C2-N4-C5-O6 180°; N4-C5-O6-H16 -180°; C5-C7-C8-O9 0°; C7-C8-C10-S11 -53°; hydrogen bond O6-H···O9 1.55 Å	2.12

C[C@H]1C[C@H](C#Cc2cn[nH]c2Cl)CCC[C@H]1C=O

conformer	shape	ΔE (kcal/mol)
1	C15-C16-C17-O18 0°	0.00
2	C15-C16-C17-O18 130°	0.20
3	C15-C16-C17-O18 4°	0.22
4	C15-C16-C17-O18 138°	0.39
5	C15-C16-C17-O18 -10°	0.60

C[C@H]1C[C@H](C#Cc2cn[nH]c2Cl)CCC[C@@H]1C=O

conformer	shape	ΔE (kcal/mol)
1	C15-C16-C17-O18 -121°	0.00
2	C15-C16-C17-O18 9°	0.95
3	C15-C16-C17-O18 111°	1.19
4	C15-C16-C17-O18 6°	1.69
5	C15-C16-C17-O18 120°	2.01

C[C@H]1C[C@@H](C#Cc2cn[nH]c2Cl)CCC[C@@H]1C=O

conformer	shape	ΔE (kcal/mol)
1	C15-C16-C17-O18 -117°	0.00
2	C15-C16-C17-O18 -120°	0.07
3	C15-C16-C17-O18 8°	1.05
4	C15-C16-C17-O18 -128°	1.32
5	C15-C16-C17-O18 110°	1.64